# Computed reaction enthalpies from bond strengths (isolated molecules, 298.15 K, bond dissociation enthalpies in kJ/mol, ±2 kJ/mol)

CSc1cc(S)n[nH]1 + hydrogen bromide, Br → bromomethane, CBr + Sc1cc(S)[nH]n1; broken C-S in CSc1cc(S)n[nH]1 261, Br-H in hydrogen bromide, Br 365; formed C-Br in bromomethane, CBr 294, S-H in Sc1cc(S)[nH]n1 318; ΔH 626 - 612 = 14 kJ/mol